# Heats of reaction (computed, gas phase, 298.15 K, ±0.7 kcal/mol)

reaction: type | ΔH (kcal/mol) | Gibbs energy of reaction (kcal/mol)
- O=C(CCO)Oc1ccccc1 + methane, C ⇌ phenyl acetate, CC(=O)Oc1ccccc1 + ethanol, CCO: exchange of groups with methane | 4.5 | 1.3
- CC(C)COCO + methane, C ⇌ isobutane, CC(C)C + COCO: exchange of groups with methane | 5.5 | 4.2
- COS(=O)(=O)OCc1ccc(C(F)(F)F)cc1 + methane, C ⇌ COS(=O)(=O)OCc1ccc(C)cc1 + fluoroform, FC(F)F: exchange of groups with methane | 4.3 | 1.6
- CC(=O)c1ccc(OS(C)(=O)=O)cc1 + hydrogen cyanide, C#N ⇌ CC(O)(C#N)c1ccc(OS(C)(=O)=O)cc1: addition of hydrogen cyanide to the carbonyl group | -7.6 | 3.9
- COCc1cc(CF)on1 + methane, C ⇌ fluoromethane, CF + COCc1cc(C)on1: exchange of groups with methane | 0.6 | -0.7
- CC(=O)NCC(=O)N(C)CCN + water, O ⇌ CC(=O)NCC(=O)O + CNCCN: hydrolysis of the C(=O)-N bond | 8.6 | 6.3
- COC(=O)c1cc(Cl)no1 + chlorine, ClCl ⇌ COC(=O)c1onc(Cl)c1Cl + hydrogen chloride, Cl: chlorination of the aromatic ring | -22.6 | -22.1
- CC(C)c1csc(C(C)(C)C)n1 + methane, C ⇌ isobutane, CC(C)C + Cc1nc(C(C)C)cs1: exchange of groups with methane | 5.3 | 2.6